Enthalpies of isomers, computed (gas phase, 298.15 K)

**C14H18FN (±0.3 kcal/mol)**

isomer                               relative enthalpy (kcal/mol)
CN(C)[C@@H]1C=CCC[C@H]1c1ccc(F)cc1   0.0
CN(C)[C@@H]1C=CCC[C@@H]1c1ccc(F)cc1  2.2

**C2H5ClOS (±0.2 kcal/mol)**

isomer         relative enthalpy (kcal/mol)
O[C@@H](Cl)CS  0.0
O[C@@H](S)CCl  4.4
CS[C@@H](O)Cl  5.9
OC[C@@H](S)Cl  6.3
SCOCCl         13.2

**C5H7ClO2S (±0.19 kcal/mol)**

isomer            relative enthalpy (kcal/mol)
O=C(/C=C\S)OCCCl  0.0
O=C(/C=C/S)OCCCl  1.7

**C15H20N2O2S (±0.9 kcal/mol)**

isomer                                                 relative enthalpy (kcal/mol)
COC(=O)c1ncc(/C=C/[C@@H]2CC[C@H]3CNC[C@H]3C2)s1        0.0
CC(=O)[C@@H](C(=O)c1csnn1)[C@@H]1CC[C@H]2CCC[C@@H]2C1  3.3
C[C@@]12C[C@H](C=O)SCC[C@@H]1CC[C@H]2/C=N/c1ncco1      13.5

**C15H23N7O (±0.3 kcal/mol)**

isomer                                          relative enthalpy (kcal/mol)
CN([C@@H](NCc1ccccc1)O/N=C/c1nn[nH]n1)C(C)(C)C  0.0
CN([C@@H](NCc1ccccc1)O/N=C\c1nn[nH]n1)C(C)(C)C  0.9

**C8H13NO3 (±0.5 kcal/mol)**

isomer                 relative enthalpy (kcal/mol)
C=C(C)COC(=N)CCC(=O)O  0.0
C=C(C)CC(=N)OCOC(C)=O  5.6